**Computed geometry and vibrations of NC[C@H]1CCCC[C@H](CN[C@H]2CC[C@@H]3CCC[C@@H]32)N1, C16H31N3 (gas phase, Å, at the energy minimum)**

50
C16H31N3
N 1.063 2.193 -1.330
C 2.327 2.132 -0.607
C 2.900 0.719 -0.401
C 4.236 0.758 0.339
C 4.180 0.902 1.861
C 3.655 -0.357 2.553
C 2.132 -0.441 2.664
C 1.373 0.154 1.482
C -0.078 -0.300 1.524
N -0.903 0.478 0.607
C -2.233 -0.098 0.392
C -3.138 0.945 -0.262
C -2.693 0.950 -1.725
C -2.451 -0.534 -2.033
C -3.685 -1.266 -2.587
C -3.642 -2.643 -1.930
C -3.239 -2.301 -0.498
C -2.162 -1.217 -0.657
N 1.958 -0.235 0.198
H 1.186 1.846 -2.273
H 0.374 1.594 -0.883
H 3.066 2.718 -1.156
H 2.196 2.637 0.351
H 3.101 0.324 -1.402
H 4.825 1.578 -0.081
H 4.779 -0.164 0.118
H 3.592 1.777 2.153
H 5.197 1.096 2.209
H 4.024 -1.222 2.001
H 4.076 -0.428 3.558
H 1.799 0.082 3.565
H 1.841 -1.488 2.781
H 1.370 1.247 1.597
H -0.450 -0.253 2.555
H -0.114 -1.350 1.221
H -1.016 1.408 0.996
H -2.657 -0.468 1.336
H -3.071 1.921 0.220
H -4.176 0.613 -0.185
H -3.437 1.390 -2.389
H -1.773 1.525 -1.829
H -1.612 -0.665 -2.716
H -3.698 -1.298 -3.676
H -4.592 -0.746 -2.265
H -4.585 -3.185 -1.995
H -2.869 -3.257 -2.399
H -2.889 -3.157 0.077
H -4.105 -1.886 0.026
H -1.174 -1.677 -0.649
H 1.195 -0.351 -0.458

Frequencies (harmonic, cm-1): 19, 27, 50, 74, 88, 118, 130, 156, 180, 209, 219, 227, 250, 296, 302, 313, 341, 366, 377, 383, 405, 442, 481, 488, 523, 548, 566, 583, 640, 663, 703, 747, 784, 786, 805, 827, 840, 846, 894, 898, 906, 911, 917, 925, 932, 937, 943, 959, 968, 987, 1000, 1019, 1032, 1041, 1048, 1050, 1070, 1079, 1092, 1100, 1115, 1131, 1141, 1147, 1160, 1169, 1177, 1204, 1204, 1219, 1220, 1228, 1234, 1245, 1263, 1275, 1289, 1302, 1305, 1316, 1318, 1319, 1323, 1334, 1340, 1346, 1349, 1356, 1367, 1370, 1372, 1382, 1390, 1393, 1396, 1401, 1405, 1411, 1425, 1476, 1482, 1487, 1492, 1493, 1498, 1499, 1504, 1504, 1505, 1511, 1516, 1527, 1682, 2962, 2971, 2976, 3007, 3015, 3021, 3022, 3024, 3027, 3038, 3038, 3040, 3042, 3053, 3055, 3058, 3062, 3066, 3072, 3073, 3080, 3085, 3085, 3094, 3096, 3102, 3108, 3446, 3488, 3504, 3553
Zero-point energy: 1228 kJ/mol
Entropy at 298.15 K (vibrations below 60 cm^-1 counted as 60): 570.0 J/(mol K)
Rotational constants (GHz): 0.739, 0.189, 0.173